Conformers (computed, gas phase, atoms numbered as in the SMILES, hydrogens last, ±0.1 kcal/mol):

C=C[C@H](O/C=C\C#N)C(C)C

| conformer | shape | relative energy (kcal/mol) |
| --- | --- | --- |
| 1 | C1-C2-C3-O4 -120°; C2-C3-O4-C5 70°; C3-O4-C5-C6 180°; C2-C3-C9-C10 -60° | 0.00 |
| 2 | C1-C2-C3-O4 6°; C2-C3-O4-C5 79°; C3-O4-C5-C6 -175°; C2-C3-C9-C10 -172° | 0.12 |
| 3 | C1-C2-C3-O4 -127°; C2-C3-O4-C5 68°; C3-O4-C5-C6 178°; C2-C3-C9-C10 60° | 0.44 |
| 4 | C1-C2-C3-O4 14°; C2-C3-O4-C5 75°; C3-O4-C5-C6 -177°; C2-C3-C9-C10 -55° | 0.50 |
| 5 | C1-C2-C3-O4 -131°; C2-C3-O4-C5 156°; C3-O4-C5-C6 -2°; C2-C3-C9-C10 52° | 0.82 |

C[Si](C)(C)c1cccc(OCc2nc(C(F)(F)F)no2)n1

| conformer | shape | relative energy (kcal/mol) |
| --- | --- | --- |
| 1 | C1-Si2-C5-C6 -20°; C8-C9-O10-C11 172°; C9-O10-C11-C12 64°; O10-C11-C12-N13 -151°; N13-C14-C15-F16 -60° | 0.00 |
| 2 | C1-Si2-C5-C6 -132°; C8-C9-O10-C11 -179°; C9-O10-C11-C12 -66°; O10-C11-C12-N13 161°; N13-C14-C15-F16 -53° | 0.06 |
| 3 | C1-Si2-C5-C6 -112°; C8-C9-O10-C11 -178°; C9-O10-C11-C12 -65°; O10-C11-C12-N13 -33°; N13-C14-C15-F16 -179° | 0.31 |

Clc1ccc(O[C@H]2CN[C@H]3CCCC[C@H]32)[nH]1

| conformer | shape | relative energy (kcal/mol) |
| --- | --- | --- |
| 1 | C4-C5-O6-C7 3°; C5-O6-C7-C8 168°; N9 on C10 axial; C7 on C15 equatorial | 0.00 |
| 2 | C4-C5-O6-C7 -2°; C5-O6-C7-C8 73°; N9 on C10 axial; C7 on C15 equatorial | 0.59 |
| 3 | C4-C5-O6-C7 0°; C5-O6-C7-C8 155° | 2.89 |

Clc1ccc(O[C@H]2CN[C@H]3CCCC[C@@H]32)[nH]1

| conformer | shape | relative energy (kcal/mol) |
| --- | --- | --- |
| 1 | C4-C5-O6-C7 -154°; C5-O6-C7-C8 -70°; N9 on C10 equatorial; C7 on C15 equatorial; hydrogen bond N16-H···N9 1.96 Å | 0.00 |
| 2 | C4-C5-O6-C7 -4°; C5-O6-C7-C8 74°; N9 on C10 equatorial; C7 on C15 equatorial | 0.28 |
| 3 | C4-C5-O6-C7 -6°; C5-O6-C7-C8 157°; N9 on C10 equatorial; C7 on C15 equatorial | 1.59 |
| 4 | C4-C5-O6-C7 7°; C5-O6-C7-C8 -58°; N9 on C10 equatorial; C7 on C15 equatorial | 1.83 |
| 5 | C4-C5-O6-C7 4°; C5-O6-C7-C8 -59°; N9 on C10 equatorial; C7 on C15 equatorial | 3.46 |

Clc1ccc(O[C@H]2CN[C@@H]3CCCC[C@@H]32)[nH]1

| conformer | shape | relative energy (kcal/mol) |
| --- | --- | --- |
| 1 | C4-C5-O6-C7 -154°; C5-O6-C7-C8 -69°; N9 on C10 equatorial; C7 on C15 axial; hydrogen bond N16-H···N9 1.95 Å | 0.00 |
| 2 | C4-C5-O6-C7 -5°; C5-O6-C7-C8 75°; N9 on C10 equatorial; C7 on C15 axial | 0.25 |
| 3 | C4-C5-O6-C7 -2°; C5-O6-C7-C8 173° | 1.76 |
| 4 | C4-C5-O6-C7 -5°; C5-O6-C7-C8 151°; N9 on C10 equatorial; C7 on C15 axial | 1.92 |
| 5 | C4-C5-O6-C7 -129°; C5-O6-C7-C8 -90°; hydrogen bond N16-H···N9 1.94 Å | 2.05 |

CC(C)(C)C/C=C/CS(C)(=O)=O

| conformer | shape | relative energy (kcal/mol) |
| --- | --- | --- |
| 1 | C1-C2-C5-C6 178°; C2-C5-C6-C7 -122°; C6-C7-C8-S9 -122°; C7-C8-S9-C10 61° | 0.00 |
| 2 | C1-C2-C5-C6 178°; C2-C5-C6-C7 112°; C6-C7-C8-S9 -118°; C7-C8-S9-C10 62° | 0.15 |
| 3 | C1-C2-C5-C6 -62°; C2-C5-C6-C7 -111°; C6-C7-C8-S9 -85°; C7-C8-S9-C10 -57° | 0.24 |
| 4 | C1-C2-C5-C6 61°; C2-C5-C6-C7 109°; C6-C7-C8-S9 100°; C7-C8-S9-C10 178° | 0.70 |